# Enthalpies of isomers of C11H9FN6O3, computed (gas phase, 298.15 K, ±0.3 kcal/mol)

{"isomer": "CC(=O)c1[nH]c(/N=C\\c2cnc(C)nc2[N+](=O)[O-])nc1F", "enthalpy_above_the_lowest_of_these_kcal_per_mol": 4.9}
{"isomer": "CC(=O)c1[nH]c(/N=C/c2cnc(C)nc2[N+](=O)[O-])nc1F", "enthalpy_above_the_lowest_of_these_kcal_per_mol": 0.0}